## Geometry (computed, gas phase, Å, at the energy minimum)

15
C4H7F2NO
O -0.2875 0.3676 0.7240
C 0.2151 2.2783 -0.5206
C 0.4749 0.8232 -0.2948
H 0.8389 2.6619 -1.3218
C -0.8353 -1.9237 0.1530
F -0.6559 -3.1913 0.6094
C -0.1058 -0.9927 1.0905
N 1.2653 0.0476 -0.9132
F -2.1671 -1.6652 0.1865
H 0.9496 -1.2546 1.0957
H 0.4134 2.8324 0.3944
H -0.5375 -1.0976 2.0820
H -0.4972 -1.8691 -0.8771
H -0.8331 2.4251 -0.7744
H 1.7622 0.5581 -1.6336

Structure: CC(=N)OCC(F)F

36
C15H18N2O
H -2.5259 1.3482 0.2239
C -2.2874 -3.1891 -0.1836
H -2.6843 -1.6847 -1.6766
C 2.6282 1.8409 0.1020
C -0.9212 0.7243 1.0365
C 0.6513 1.9109 -1.3150
N -2.6187 -0.7470 0.1692
H -0.3785 -2.8544 -1.1128
H 4.2840 1.7399 1.4866
H -0.2980 -3.8839 0.3050
H -2.6738 -3.4596 0.8039
C -2.9744 -1.9088 -0.6472
H 0.6538 -1.5933 0.7238
H -2.5334 -4.0099 -0.8593
C 3.4037 2.3172 -0.9810
N 2.5591 1.1400 2.4081
C 1.2271 0.9249 2.2423
H 0.7074 0.5633 3.1213
O -1.7157 1.7812 0.5286
H 3.4031 2.9386 -3.0199
C 2.8141 2.5736 -2.1905
H -1.2236 0.5022 2.0708
H -0.4140 1.8013 -1.4370
C -0.7766 -2.9935 -0.1033
C 1.4258 2.3721 -2.3501
C -1.1660 -0.5457 0.2159
H -0.8484 -0.3538 -0.8144
C 3.2187 1.5743 1.3632
H 4.4641 2.4760 -0.8344
H -4.0583 -2.0199 -0.6330
C -0.4228 -1.7686 0.7374
H -2.9406 -0.9173 1.1191
C 1.2385 1.6203 -0.0561
H -0.7093 -1.9368 1.7818
H 0.9632 2.5968 -3.3012
C 0.5289 1.1201 1.0758

Structure: O[C@H](c1cncc2ccccc12)[C@H]1CCCCN1